Bond dissociation enthalpies of CC(=O)CNC(=O)C(N)C(=O)O (calculated, gas phase, 298.15 K, some bonds left out, ±0.5 kcal/mol)

{"bond": "C-C", "radicals_formed": "methyl radical ([CH3]) + NC(C(=O)O)C(=O)NC[C]=O", "bond_dissociation_enthalpy_kcal_per_mol": 87.0}
{"bond": "C-C", "radicals_formed": "acetyl radical (C[C]=O) + [CH2]NC(=O)C(N)C(=O)O", "bond_dissociation_enthalpy_kcal_per_mol": 77.5}
{"bond": "C-N", "radicals_formed": "[CH2]C(C)=O + [NH]C(=O)C(N)C(=O)O", "bond_dissociation_enthalpy_kcal_per_mol": 94.3}
{"bond": "C-N", "radicals_formed": "CC(=O)C[NH] + NC([C]=O)C(=O)O", "bond_dissociation_enthalpy_kcal_per_mol": 104.4}
{"bond": "C-C", "radicals_formed": "CC(=O)CN[C]=O + N[CH]C(=O)O", "bond_dissociation_enthalpy_kcal_per_mol": 72.4}
{"bond": "C-N", "radicals_formed": "CC(=O)CNC(=O)[CH]C(=O)O + amino radical ([NH2])", "bond_dissociation_enthalpy_kcal_per_mol": 82.3}
{"bond": "C-C", "radicals_formed": "CC(=O)CNC(=O)[CH]N + O=[C]O", "bond_dissociation_enthalpy_kcal_per_mol": 78.0}
{"bond": "C-O", "radicals_formed": "CC(=O)CNC(=O)C(N)[C]=O + hydroxyl radical ([OH])", "bond_dissociation_enthalpy_kcal_per_mol": 114.0}
{"bond": "C-H", "radicals_formed": "[CH2]C(=O)CNC(=O)C(N)C(=O)O + hydrogen atom ([H])", "bond_dissociation_enthalpy_kcal_per_mol": 97.9}
{"bond": "C-H", "radicals_formed": "CC(=O)[CH]NC(=O)C(N)C(=O)O + hydrogen atom ([H])", "bond_dissociation_enthalpy_kcal_per_mol": 83.4}
{"bond": "N-H", "radicals_formed": "CC(=O)C[N]C(=O)C(N)C(=O)O + hydrogen atom ([H])", "bond_dissociation_enthalpy_kcal_per_mol": 114.9}
{"bond": "C-H", "radicals_formed": "CC(=O)CNC(=O)[C](N)C(=O)O + hydrogen atom ([H])", "bond_dissociation_enthalpy_kcal_per_mol": 77.9}
{"bond": "N-H", "radicals_formed": "CC(=O)CNC(=O)C([NH])C(=O)O + hydrogen atom ([H])", "bond_dissociation_enthalpy_kcal_per_mol": 102.6}